**Geometry (calculated, isolated molecules, Å, at the energy minimum)**

C=C[C@@H](CF)C[C@H](C=C)c1ccc(C)cc1, C15H19F:

Rotational constants (GHz): 0.618, 0.346, 0.304

35
C=C[C@@H](CF)C[C@H](C=C)c1ccc(C)cc1
C 1.3332 -3.0057 0.5674
C 0.6568 -2.7718 -0.5561
C 0.7029 -1.4849 -1.3253
C 1.3941 -1.7412 -2.6524
F 1.4780 -0.5652 -3.3877
C -0.6957 -0.9102 -1.5539
C -1.4106 -0.5296 -0.2574
C -2.8094 -0.0176 -0.4788
C -3.4074 0.1730 -1.6546
C -0.6130 0.4810 0.5435
C -0.3526 1.7517 0.0293
C 0.3977 2.6703 0.7514
C 0.9064 2.3537 2.0121
C 1.7458 3.3375 2.7776
C 0.6319 1.0905 2.5295
C -0.1148 0.1660 1.8042
H 1.9630 -2.2442 1.0089
H 1.2687 -3.9576 1.0747
H 0.0245 -3.5542 -0.9678
H 1.3044 -0.7615 -0.7692
H 2.4088 -2.1061 -2.4982
H 0.8369 -2.4627 -3.2533
H -0.6120 -0.0350 -2.1994
H -1.2986 -1.6487 -2.0918
H -1.4895 -1.4279 0.3637
H -3.3522 0.2243 0.4289
H -4.4178 0.5525 -1.7025
H -2.9168 -0.0405 -2.5936
H -0.7478 2.0273 -0.9404
H 0.5870 3.6510 0.3332
H 2.7988 3.2390 2.5106
H 1.6597 3.1730 3.8502
H 1.4457 4.3617 2.5637
H 1.0045 0.8254 3.5111
H -0.3105 -0.8135 2.2221

C=C[C@@H](CF)C[C@@H](C=C)c1ccc(OC)cc1, C15H19FO:

Rotational constants (GHz): 0.585, 0.281, 0.246

36
C=C[C@@H](CF)C[C@@H](C=C)c1ccc(OC)cc1
C -3.6743 0.8497 -1.0202
C -2.6778 0.7721 -1.9004
C -1.3993 0.0179 -1.6684
C -1.3665 -1.1336 -2.6575
F -0.2591 -1.9537 -2.4559
C -0.2055 0.9706 -1.8033
C 1.1272 0.4378 -1.2660
C 2.2561 1.4192 -1.4413
C 2.1781 2.6441 -1.9607
C 1.0104 0.0432 0.1929
C 1.0237 -1.2884 0.5833
C 0.8810 -1.6601 1.9222
C 0.7176 -0.6765 2.8905
O 0.5675 -0.9208 4.2213
C 0.5871 -2.2744 4.6263
C 0.7026 0.6689 2.5147
C 0.8504 1.0176 1.1845
H -3.6107 0.3555 -0.0595
H -4.5708 1.4139 -1.2323
H -2.7681 1.2864 -2.8533
H -1.4209 -0.3990 -0.6587
H -1.3119 -0.7643 -3.6834
H -2.2522 -1.7574 -2.5454
H -0.4490 1.8888 -1.2627
H -0.0893 1.2468 -2.8560
H 1.3932 -0.4638 -1.8200
H 3.2180 1.0664 -1.0840
H 3.0574 3.2676 -2.0322
H 1.2507 3.0595 -2.3284
H 1.1341 -2.0598 -0.1677
H 0.8979 -2.7068 2.1845
H 0.4622 -2.2666 5.7037
H -0.2299 -2.8360 4.1695
H 1.5369 -2.7492 4.3736
H 0.5812 1.4195 3.2826
H 0.8519 2.0644 0.9075